**Computed enthalpies of homolysis (isolated molecules, 298.15 K, some bonds left out, ±1.9 kJ/mol)**

**CC(=O)C(C)CCO**

bond,radicals formed,enthalpy of homolysis (kJ/mol)
C-C,CC(=O)[CH]CCO + methyl radical ([CH3]),338
C-C,C[CH]C(C)=O + [CH2]CO,341
C-C,acetyl radical (C[C]=O) + C[CH]CCO,348
C-C,methyl radical ([CH3]) + CC([C]=O)CCO,357
C-H,C[C](CCO)C(C)=O + hydrogen atom ([H]),369
C-C,[CH2]C(C)C(C)=O + [CH2]O,372
C-H,CC(=O)C(C)C[CH]O + hydrogen atom ([H]),394
C-O,[CH2]CC(C)C(C)=O + hydroxyl radical ([OH]),401
C-H,[CH2]C(=O)C(C)CCO + hydrogen atom ([H]),405
C-H,CC(=O)C(C)[CH]CO + hydrogen atom ([H]),417
C-H,[CH2]C(CCO)C(C)=O + hydrogen atom ([H]),424
O-H,CC(=O)C(C)CC[O] + hydrogen atom ([H]),442

**N#CCC(=O)C=CCF**

bond,radicals formed,enthalpy of homolysis (kJ/mol)
C-C,[CH2]C#N + O=[C]C=CCF,311
C-H,N#CCC(=O)C=C[CH]F + hydrogen atom ([H]),336
C-H,N#C[CH]C(=O)C=CCF + hydrogen atom ([H]),371
C-F,[CH2]C=CC(=O)CC#N + fluorine atom ([F]),390
C-C,N#CC[C]=O + [CH]=CCF,414
C-C,[CH]=CC(=O)CC#N + [CH2]F,429
C-H,N#CCC(=O)C=[C]CF + hydrogen atom ([H]),458
C-H,N#CCC(=O)[C]=CCF + hydrogen atom ([H]),459
C-C,[C]#N + [CH2]C(=O)C=CCF,466

**Fc1cc(Cl)n[nH]1**

bond,radicals formed,enthalpy of homolysis (kJ/mol)
C-Cl,Fc1c[c]n[nH]1 + chlorine atom ([Cl]),414
N-H,FC1=CC(Cl)=N[N]1 + hydrogen atom ([H]),417
C-H,Fc1[c]c(Cl)n[nH]1 + hydrogen atom ([H]),516
C-F,fluorine atom ([F]) + Clc1c[c][nH]n1,535

**Sc1cc(Br)[nH]n1**

bond,radicals formed,enthalpy of homolysis (kJ/mol)
S-H,[S]c1cc(Br)[nH]n1 + hydrogen atom ([H]),340
C-Br,Sc1c[c][nH]n1 + bromine atom ([Br]),359
C-S,sulfanyl radical ([SH]) + Brc1c[c]n[nH]1,385
N-H,SC1=N[N]C(Br)=C1 + hydrogen atom ([H]),403
C-H,Sc1[c]c(Br)[nH]n1 + hydrogen atom ([H]),511

**CC(=O)OCC=NO**

bond,radicals formed,enthalpy of homolysis (kJ/mol)
N-O,CC(=O)OCC=[N] + hydroxyl radical ([OH]),261
C-O,CC([O])=O + [CH2]C=NO,304
O-H,CC(=O)OCC=N[O] + hydrogen atom ([H]),354
C-H,CC(=O)O[CH]C=NO + hydrogen atom ([H]),354
C-C,[CH2]OC(C)=O + [CH]=NO,397
C-C,methyl radical ([CH3]) + O=[C]OCC=NO,398
C-H,[CH2]C(=O)OCC=NO + hydrogen atom ([H]),413
C-O,acetyl radical (C[C]=O) + [O]CC=NO,417
C-H,CC(=O)OC[C]=NO + hydrogen atom ([H]),443

**COC(=O)OCC(=O)O**

bond,radicals formed,enthalpy of homolysis (kJ/mol)
C-O,COC([O])=O + [CH2]C(=O)O,347
C-O,methyl radical ([CH3]) + [O]C(=O)OCC(=O)O,374
C-C,[CH2]OC(=O)OC + O=[C]O,376
C-H,COC(=O)O[CH]C(=O)O + hydrogen atom ([H]),390
C-H,[CH2]OC(=O)OCC(=O)O + hydrogen atom ([H]),419
C-O,CO[C]=O + [O]CC(=O)O,431
C-O,methoxy radical (C[O]) + O=[C]OCC(=O)O,435
C-O,COC(=O)OC[C]=O + hydroxyl radical ([OH]),457
O-H,COC(=O)OCC([O])=O + hydrogen atom ([H]),467

**Cc1nnc(Cl)n1C**

bond,radicals formed,enthalpy of homolysis (kJ/mol)
C-H,[CH2]n1c(C)nnc1Cl + hydrogen atom ([H]),399
C-Cl,Cc1nn[c]n1C + chlorine atom ([Cl]),417
C-C,methyl radical ([CH3]) + Cn1[c]nnc1Cl,471

**[SiH3]C(Br)CBr**

bond,radicals formed,enthalpy of homolysis (kJ/mol)
C-Br,[SiH3][CH]CBr + bromine atom ([Br]),273
C-Br,[CH2]C([SiH3])Br + bromine atom ([Br]),281
C-Si,[SiH3] + Br[CH]CBr,340
C-C,[SiH3][CH]Br + [CH2]Br,353
Si-H,[SiH2]C(Br)CBr + hydrogen atom ([H]),384
C-H,[SiH3][C](Br)CBr + hydrogen atom ([H]),386
C-H,[SiH3]C(Br)[CH]Br + hydrogen atom ([H]),400